**Calculated bond strengths (gas phase, 298.15 K, machine-learned potential, ±1.9 kJ/mol)**

**C=CCC=CCCO**

bond: radicals formed | bond dissociation enthalpy (kJ/mol)
- C-H: [CH]=CCC=CCCO + [H] | 465.7
- C-H: C=CC[C]=CCCO + [H] | 454.3
- C-H: C=CCC=[C]CCO + [H] | 452.1
- C-H: C=[C]CC=CCCO + [H] | 451.3
- O-H: C=CCC=CCC[O] + [H] | 443.9
- C-C: [CH]=CCC=C + [CH2]CO | 428.7
- C-O: [CH2]CC=CCC=C + [OH] | 400.0
- C-H: C=CCC=CC[CH]O + [H] | 397.1
- C-H: C=CCC=C[CH]CO + [H] | 367.6
- C-C: [CH2]C=C + [CH]=CCCO | 362.3
- C-C: [CH]=C + [CH2]C=CCCO | 360.4
- C-H: C=C[CH]C=CCCO + [H] | 321.6
- C-C: [CH2]C=CCC=C + [CH2]O | 306.1

**C=CCC=CCF**

- C-H: [CH]=CCC=CCF + [H] | 465.3
- C-H: C=CCC=[C]CF + [H] | 462.3
- C-H: C=CC[C]=CCF + [H] | 455.7
- C-H: C=[C]CC=CCF + [H] | 452.6
- C-C: [CH]=CCC=C + [CH2]F | 428.9
- C-F: [CH2]C=CCC=C + [F] | 407.4
- C-C: [CH2]C=C + [CH]=CCF | 363.5
- C-C: [CH]=C + [CH2]C=CCF | 359.1
- C-H: C=CCC=C[CH]F + [H] | 354.4
- C-H: C=C[CH]C=CCF + [H] | 315.6